Geometry and vibrations (computed, gas phase, Å, at the energy minimum)

CC(C)/C=C/[C@@H](O)[N+](=O)[O-], C6H11NO3

21
C6H11NO3
C -0.022 0.221 -2.451
C -0.904 0.294 -1.207
C -2.209 -0.467 -1.429
C -0.174 -0.265 -0.025
C 0.112 0.420 1.079
C 0.840 -0.184 2.245
O 1.296 -1.467 2.070
N 2.030 0.741 2.521
O 1.793 1.783 3.103
O 3.114 0.388 2.088
H 0.238 -0.816 -2.673
H 0.903 0.780 -2.314
H -0.546 0.627 -3.316
H -1.138 1.342 -1.002
H -2.857 -0.406 -0.556
H -2.007 -1.521 -1.628
H -2.747 -0.062 -2.286
H 0.122 -1.308 -0.086
H -0.181 1.457 1.194
H 0.253 -0.139 3.159
H 2.084 -1.417 1.515

Vibrational wavenumbers, cm⁻¹: 32, 61, 89, 107, 142, 220, 229, 255, 278, 317, 357, 377, 430, 467, 478, 649, 707, 757, 856, 877, 902, 934, 951, 976, 999, 1013, 1136, 1165, 1193, 1210, 1265, 1291, 1320, 1346, 1351, 1381, 1403, 1405, 1421, 1429, 1494, 1497, 1510, 1518, 1628, 1724, 3031, 3033, 3040, 3105, 3110, 3120, 3120, 3121, 3145, 3171, 3763
Zero-point energy: 108.5 kcal/mol
Entropy at 298.15 K (vibrations below 60 cm^-1 counted as 60): 439.6 J/(mol K)
Rotational constants (GHz): 2.599, 0.592, 0.578

CC(C)/C=C\[C@@H](O)[N+](=O)[O-], C6H11NO3

21
C6H11NO3
C -0.108 -1.880 1.731
C -0.153 -1.108 0.415
C 0.002 -2.055 -0.776
C 0.943 -0.088 0.383
C 0.845 1.220 0.138
C -0.431 1.954 -0.136
O -0.445 3.253 0.323
N -0.611 1.966 -1.659
O -1.172 1.010 -2.161
O -0.126 2.913 -2.257
H -0.888 -2.640 1.755
H -0.244 -1.219 2.586
H 0.854 -2.384 1.842
H -1.122 -0.614 0.326
H -0.076 -1.514 -1.717
H -0.772 -2.822 -0.753
H 0.972 -2.553 -0.741
H 1.939 -0.484 0.565
H 1.733 1.840 0.117
H -1.311 1.444 0.237
H 0.171 3.761 -0.219

Vibrational wavenumbers, cm⁻¹: 33, 50, 68, 132, 160, 230, 235, 254, 300, 317, 358, 393, 399, 487, 530, 628, 715, 723, 818, 840, 899, 933, 950, 978, 1004, 1038, 1136, 1160, 1177, 1201, 1264, 1287, 1316, 1336, 1350, 1398, 1402, 1420, 1431, 1451, 1494, 1498, 1510, 1518, 1623, 1710, 3032, 3033, 3061, 3105, 3111, 3119, 3128, 3132, 3161, 3173, 3780
Zero-point energy: 108.6 kcal/mol
Entropy at 298.15 K (vibrations below 60 cm^-1 counted as 60): 436.7 J/(mol K)
Rotational constants (GHz): 2.278, 0.796, 0.665

C[C@@H](O)/C=C/C#N, C5H7NO

14
C5H7NO
C 1.323 0.671 1.212
C 0.497 0.831 -0.052
O 1.324 0.451 -1.136
C -0.758 0.012 0.030
C -0.986 -1.068 -0.722
C -2.186 -1.835 -0.596
N -3.152 -2.467 -0.505
H 2.196 1.317 1.165
H 1.652 -0.362 1.302
H 0.737 0.931 2.091
H 0.206 1.883 -0.152
H 0.898 0.719 -1.954
H -1.494 0.323 0.762
H -0.257 -1.406 -1.445

Vibrational wavenumbers, cm⁻¹: 108, 128, 143, 238, 266, 317, 357, 430, 519, 522, 649, 841, 866, 963, 990, 1009, 1067, 1078, 1181, 1278, 1287, 1317, 1371, 1402, 1424, 1493, 1507, 1691, 2278, 3003, 3052, 3136, 3145, 3173, 3204, 3837
Zero-point energy: 70.4 kcal/mol
Entropy at 298.15 K (vibrations below 60 cm^-1 counted as 60): 359.3 J/(mol K)
Rotational constants (GHz): 7.395, 1.228, 1.116

C[C@@H](O)/C=C\C#N, C5H7NO

14
C5H7NO
C 0.735 0.435 1.601
C 0.459 0.510 0.114
O 1.652 0.990 -0.499
C 0.121 -0.840 -0.440
C -1.044 -1.177 -1.005
C -2.127 -0.250 -1.141
N -3.009 0.492 -1.262
H 1.015 1.419 1.969
H 1.556 -0.255 1.792
H -0.149 0.092 2.135
H -0.366 1.201 -0.074
H 1.473 1.142 -1.430
H 0.905 -1.585 -0.376
H -1.219 -2.173 -1.384

Vibrational wavenumbers, cm⁻¹: 42, 121, 190, 234, 320, 333, 360, 385, 486, 592, 684, 776, 862, 939, 971, 999, 1072, 1118, 1157, 1240, 1289, 1355, 1396, 1426, 1431, 1494, 1506, 1675, 2274, 3040, 3049, 3132, 3141, 3173, 3207, 3837
Zero-point energy: 70.5 kcal/mol
Entropy at 298.15 K (vibrations below 60 cm^-1 counted as 60): 361.2 J/(mol K)
Rotational constants (GHz): 4.800, 1.486, 1.455